# Calculated deprotonation enthalpies (isolated molecules, 298.15 K, from a machine-learned potential, ±0.5 kcal/mol)

## COC(=O)CC(O)CS

ion formed: atom | deprotonation enthalpy (kcal/mol)
COC(=O)CC(O)C[S-]: S | 342.6
COC(=O)[CH-]C(O)CS: C | 360.3
COC(=O)CC([O-])CS: O | 363.6

## CC(C)CC(N)CN

CC(C)CC([NH-])CN: N | 386.7
CC(C)CC(N)C[NH-]: N | 390.5

## NCCC(O)CCN

NCCC([O-])CCN: O | 370.5